Calculated conformers (gas phase, atoms numbered as in the SMILES, hydrogens last, ±0.1 kcal/mol):

**CO[C@]1(C#N)C[C@H](CCO)CCC[C@@H](S(=O)(=O)c2ccccc2)C1**

{"conformer": "1", "shape": "C1-O2-C3-C4 -58°; C6-C7-C8-C9 69°; C7-C8-C9-O10 64°; C8-C9-O10-H35 -110°; C13-C14-S15-O16 76°; hydrogen bond O10-H···N5 2.23 Å", "delta_e_kcal_per_mol": 0.00}
{"conformer": "2", "shape": "C1-O2-C3-C4 62°; C6-C7-C8-C9 66°; C7-C8-C9-O10 62°; C8-C9-O10-H35 -131°; C13-C14-S15-O16 74°; hydrogen bond O10-H···N5 2.30 Å", "delta_e_kcal_per_mol": 2.33}
{"conformer": "3", "shape": "C1-O2-C3-C4 -50°; C6-C7-C8-C9 169°; C7-C8-C9-O10 -56°; C8-C9-O10-H35 -61°; C13-C14-S15-O16 71°", "delta_e_kcal_per_mol": 2.52}
{"conformer": "4", "shape": "C1-O2-C3-C4 -45°; C6-C7-C8-C9 175°; C7-C8-C9-O10 -54°; C8-C9-O10-H35 -177°; C13-C14-S15-O16 69°", "delta_e_kcal_per_mol": 2.94}
{"conformer": "5", "shape": "C1-O2-C3-C4 -60°; C6-C7-C8-C9 -77°; C7-C8-C9-O10 54°; C8-C9-O10-H35 69°; C13-C14-S15-O16 -173°", "delta_e_kcal_per_mol": 3.85}

**CC(=O)n1c(C(=O)Oc2nncnc2/C=N/O)nnc1[N+](=O)[O-]**

{"conformer": "1", "shape": "C1-C2-N4-C5 -92°; N4-C5-C6-O7 5°; C5-C6-O8-C9 -173°; C6-O8-C9-N10 -107°; N13-C14-C15-N16 176°", "delta_e_kcal_per_mol": 0.00}
{"conformer": "2", "shape": "C1-C2-N4-C5 -97°; N4-C5-C6-O7 -157°; C5-C6-O8-C9 -176°; C6-O8-C9-N10 -109°; N13-C14-C15-N16 -177°", "delta_e_kcal_per_mol": 0.46}
{"conformer": "3", "shape": "C1-C2-N4-C5 -96°; N4-C5-C6-O7 -175°; C5-C6-O8-C9 -173°; C6-O8-C9-N10 -112°; N13-C14-C15-N16 180°", "delta_e_kcal_per_mol": 0.68}
{"conformer": "4", "shape": "C1-C2-N4-C5 -80°; N4-C5-C6-O7 -14°; C5-C6-O8-C9 -48°; C6-O8-C9-N10 -35°; N13-C14-C15-N16 179°", "delta_e_kcal_per_mol": 1.90}

**CS(=O)(=O)C1CCN(c2ccccc2)CC1**

{"conformer": "1", "shape": "C1-S2-C5-C6 -63°; C7-N8-C9-C10 60°", "delta_e_kcal_per_mol": 0.00}
{"conformer": "2", "shape": "C1-S2-C5-C6 175°; C7-N8-C9-C10 -122°", "delta_e_kcal_per_mol": 0.09}
{"conformer": "3", "shape": "C1-S2-C5-C6 -57°; C7-N8-C9-C10 -159°", "delta_e_kcal_per_mol": 4.31}

**N#C[C@H]1CC[C@H](NO)[C@@H]2[C@H]1[C@H](S)CN2CNc1cc[nH]c1**

{"conformer": "1", "shape": "C5-C6-N7-O8 75°; C6-N7-O8-H29 -125°; C10-C11-S12-H33 75°; C13-N14-C15-N16 54°; N14-C15-N16-C17 103°; C2 on C3 equatorial; N7 on C6 equatorial; N14 on C9 equatorial; C11 on C10 axial", "delta_e_kcal_per_mol": 0.00}
{"conformer": "2", "shape": "C5-C6-N7-O8 -73°; C6-N7-O8-H29 126°; C10-C11-S12-H33 -85°; C13-N14-C15-N16 -63°; N14-C15-N16-C17 -76°", "delta_e_kcal_per_mol": 0.31}
{"conformer": "3", "shape": "C5-C6-N7-O8 -77°; C6-N7-O8-H29 128°; C10-C11-S12-H33 -82°; C13-N14-C15-N16 92°; N14-C15-N16-C17 -56°", "delta_e_kcal_per_mol": 0.74}
{"conformer": "4", "shape": "C5-C6-N7-O8 -52°; C6-N7-O8-H29 -131°; C10-C11-S12-H33 86°; C13-N14-C15-N16 -61°; N14-C15-N16-C17 -57°", "delta_e_kcal_per_mol": 2.08}
{"conformer": "5", "shape": "C5-C6-N7-O8 71°; C6-N7-O8-H29 -127°; C10-C11-S12-H33 -82°; C13-N14-C15-N16 -65°; N14-C15-N16-C17 -180°", "delta_e_kcal_per_mol": 3.02}